A distorted molecule, calculated positions (Å) and forces (eV/Å, ±0.009). Atoms in the order of the SMILES, hydrogens last

C#CC[C@H]1C(=O)OC[C@@H]1CO

Energy above the relaxed shape: 5.60 eV

21
positions, forces
C -2.45 0.42 -2.13 1.25 0.20 0.36
C -1.31 -0.09 -1.96 -1.68 0.61 0.01
C 0.02 -0.76 -1.56 -0.89 -0.29 -11.28
C 0.29 -0.79 -0.27 -1.18 -1.93 8.84
C 1.39 -1.84 0.04 -5.84 21.16 10.65
O 1.65 -2.76 -0.33 5.94 -20.45 -8.92
O 2.02 -1.27 1.26 0.87 -3.62 -1.88
C 1.32 -0.19 1.62 5.33 3.95 6.99
C 0.80 0.42 0.50 -4.73 3.66 -5.10
C -0.38 1.57 0.80 0.79 -3.87 0.53
O -1.45 0.80 1.39 2.94 1.47 2.45
H -3.42 1.05 -2.23 2.42 -1.74 0.15
H 0.11 -1.86 -2.05 -0.78 2.19 1.03
H 0.92 -0.28 -2.14 -1.70 -0.25 0.67
H -0.70 -1.20 0.27 2.11 0.58 -0.48
H 2.17 0.62 2.09 -1.53 -1.62 -1.17
H 0.87 -0.31 2.64 -1.14 -0.20 -1.59
H 1.40 0.87 -0.37 0.56 -0.16 2.15
H -0.06 2.28 1.59 0.03 -0.15 -0.74
H -0.58 1.96 -0.17 -0.49 0.70 -0.14
H -2.18 0.61 0.88 -2.28 -0.24 -2.54

Bond to hydrogen, length, relaxed length, force on H away from its neighbour:
C1–H12 1.16 1.06 -2.98
C3–H13 1.21 1.09 -2.47
C3–H14 1.17 1.09 -1.74
C4–H15 1.20 1.10 -2.16
C8–H16 1.26 1.08 -2.50
C8–H17 1.12 1.09 -0.97
C9–H18 1.15 1.09 -1.40
C10–H19 1.11 1.09 -0.61
C10–H20 1.06 1.09 0.48
O11–H21 0.91 0.97 3.30